Computed enthalpies of homolysis (isolated molecules, 298.15 K, some bonds left out, machine-learned potential, ±0.5 kcal/mol):

CC(=O)c1nc(C=O)c[nH]1:

bond,radicals formed,enthalpy of homolysis (kcal/mol)
C-C,[CH3] (methyl radical) + O=[C]c1nc(C=O)c[nH]1,91.1
C-C,C[C]=O (acetyl radical) + O=Cc1c[nH][c]n1,106.5
C-C,CC(=O)c1n[c]c[nH]1 + [CH]=O (formyl radical),104.5
C-H,[CH2]C(=O)c1nc(C=O)c[nH]1 + [H] (hydrogen atom),95.7
C-H,CC(=O)c1nc([C]=O)c[nH]1 + [H] (hydrogen atom),92.4
C-H,CC(=O)c1nc(C=O)[c][nH]1 + [H] (hydrogen atom),121.8
N-H,CC(=O)C1=NC(C=O)=C[N]1 + [H] (hydrogen atom),105.0

CN(C)N1CCOC(C=O)C1:

bond,radicals formed,enthalpy of homolysis (kcal/mol)
C-N,[CH3] (methyl radical) + C[N]N1CCOC(C=O)C1,64.6
N-N,C[N]C + O=CC1C[N]CCO1,58.1
C-C,CN(C)N1C[CH]OCC1 + [CH]=O (formyl radical),81.0
C-H,[CH2]N(C)N1CCOC(C=O)C1 + [H] (hydrogen atom),93.1
C-H,CN(C)N1[CH]COC(C=O)C1 + [H] (hydrogen atom),93.3
C-H,CN(C)N1C[CH]OC(C=O)C1 + [H] (hydrogen atom),97.0
C-H,CN(C)N1CCOC([C]=O)C1 + [H] (hydrogen atom),90.1
C-H,CN(C)N1[CH]C(C=O)OCC1 + [H] (hydrogen atom),92.9

CCCCc1cccc(CN)c1:

bond,radicals formed,enthalpy of homolysis (kcal/mol)
C-C,[CH3] (methyl radical) + [CH2]CCc1cccc(CN)c1,89.5
C-C,[CH2]C (ethyl radical) + [CH2]Cc1cccc(CN)c1,89.1
C-C,[CH2]CC + [CH2]c1cccc(CN)c1,77.1
C-C,[CH2]CCC + NCc1c[c]ccc1,102.6
C-C,CCCCc1c[c]ccc1 + [CH2]N,95.0
C-N,[CH2]c1cccc(CCCC)c1 + [NH2] (amino radical),73.0
C-H,[CH2]CCCc1cccc(CN)c1 + [H] (hydrogen atom),101.2
C-H,C[CH]CCc1cccc(CN)c1 + [H] (hydrogen atom),98.7
C-H,CC[CH]Cc1cccc(CN)c1 + [H] (hydrogen atom),99.3
C-H,CCC[CH]c1cccc(CN)c1 + [H] (hydrogen atom),87.9
C-H,CCCCc1[c]ccc(CN)c1 + [H] (hydrogen atom),112.7
C-H,CCCCc1c[c]cc(CN)c1 + [H] (hydrogen atom),112.3
C-H,CCCCc1cc[c]c(CN)c1 + [H] (hydrogen atom),112.7
C-H,CCCCc1cccc([CH]N)c1 + [H] (hydrogen atom),80.2
N-H,CCCCc1cccc(C[NH])c1 + [H] (hydrogen atom),100.4
C-H,CCCCc1[c]c(CN)ccc1 + [H] (hydrogen atom),112.2

C=C(C)C(N)COC(C)=O:

bond,radicals formed,enthalpy of homolysis (kcal/mol)
C-C,C=[C]C(N)COC(C)=O + [CH3] (methyl radical),100.6
C-C,C=[C]C + CC(=O)OC[CH]N,88.6
C-N,C=C(C)[CH]COC(C)=O + [NH2] (amino radical),74.6
C-C,C=C(C)[CH]N + [CH2]OC(C)=O,70.1
C-O,[CH2]C(N)C(=C)C + CC([O])=O,89.7
C-O,C=C(C)C(N)C[O] + C[C]=O (acetyl radical),99.3
C-C,C=C(C)C(N)CO[C]=O + [CH3] (methyl radical),94.1
C-H,[CH]=C(C)C(N)COC(C)=O + [H] (hydrogen atom),112.2
C-H,[CH2]C(=C)C(N)COC(C)=O + [H] (hydrogen atom),88.1
C-H,C=C(C)[C](N)COC(C)=O + [H] (hydrogen atom),77.6
N-H,C=C(C)C([NH])COC(C)=O + [H] (hydrogen atom),100.9
C-H,C=C(C)C(N)[CH]OC(C)=O + [H] (hydrogen atom),99.1
C-H,[CH2]C(=O)OCC(N)C(=C)C + [H] (hydrogen atom),98.5

N#CCSSCC(F)(F)F:

bond,radicals formed,enthalpy of homolysis (kcal/mol)
C-C,[C]#N + [CH2]SSCC(F)(F)F,112.6
C-S,[CH2]C#N + FC(F)(F)CS[S],51.5
S-S,N#CC[S] + FC(F)(F)C[S],67.2
C-S,N#CCS[S] + [CH2]C(F)(F)F,61.2
C-C,[CH2]SSCC#N + F[C](F)F,93.0
C-F,N#CCSSC[C](F)F + [F] (fluorine atom),126.1
C-H,N#C[CH]SSCC(F)(F)F + [H] (hydrogen atom),88.1
C-H,N#CCSS[CH]C(F)(F)F + [H] (hydrogen atom),97.7

CS(=O)(=O)c1cc2cccc(C(=O)O)c2[nH]1:

bond,radicals formed,enthalpy of homolysis (kcal/mol)
C-S,[CH3] (methyl radical) + O=C(O)c1cccc2cc([S](=O)=O)[nH]c12,72.6
C-S,C[S](=O)=O + O=C(O)c1cccc2c[c][nH]c12,87.7
C-C,CS(=O)(=O)c1cc2ccc[c]c2[nH]1 + O=[C]O,111.6
C-O,CS(=O)(=O)c1cc2cccc([C]=O)c2[nH]1 + [OH] (hydroxyl radical),110.7
C-H,[CH2]S(=O)(=O)c1cc2cccc(C(=O)O)c2[nH]1 + [H] (hydrogen atom),103.7
C-H,CS(=O)(=O)c1[c]c2cccc(C(=O)O)c2[nH]1 + [H] (hydrogen atom),121.4
C-H,CS(=O)(=O)c1cc2[c]ccc(C(=O)O)c2[nH]1 + [H] (hydrogen atom),113.5
C-H,CS(=O)(=O)c1cc2c[c]cc(C(=O)O)c2[nH]1 + [H] (hydrogen atom),113.7
C-H,CS(=O)(=O)c1cc2cc[c]c(C(=O)O)c2[nH]1 + [H] (hydrogen atom),114.3
O-H,CS(=O)(=O)c1cc2cccc(C([O])=O)c2[nH]1 + [H] (hydrogen atom),111.9
N-H,CS(=O)(=O)C1=Cc2cccc(C(=O)O)c2[N]1 + [H] (hydrogen atom),101.7